Computed effects of one substituent (gas phase, 298.15 K, machine-learned potential, ±0.6 kcal/mol)

Bond dissociation enthalpy:

substituent: molecule; product; bond dissociation enthalpy (kcal/mol)
carbamoyl: CSc1c[nH]c2cc(C(N)=O)ccc12; CSc1c[nH]c2cc(C(N)=O)[c]cc12 + [H]; 111.1
dimethylamino: CSc1c[nH]c2cc(N(C)C)ccc12; CSc1c[nH]c2cc(N(C)C)[c]cc12 + [H]; 111.5
tert-butyl: CSc1c[nH]c2cc(C(C)(C)C)ccc12; CSc1c[nH]c2cc(C(C)(C)C)[c]cc12 + [H]; 111.6
acetyl: CSc1c[nH]c2cc(C(C)=O)ccc12; CSc1c[nH]c2cc(C(C)=O)[c]cc12 + [H]; 112.2
isopropyl: CSc1c[nH]c2cc(C(C)C)ccc12; CSc1c[nH]c2cc(C(C)C)[c]cc12 + [H]; 112.3
cyclopropyl: CSc1c[nH]c2cc(C3CC3)ccc12; CSc1c[nH]c2cc(C3CC3)[c]cc12 + [H]; 112.4
vinyl: C=Cc1ccc2c(SC)c[nH]c2c1; C=Cc1[c]cc2c(SC)c[nH]c2c1 + [H]; 112.4
methylthio: CSc1ccc2c(SC)c[nH]c2c1; CSc1[c]cc2c(SC)c[nH]c2c1 + [H]; 112.7
benzyl: CSc1c[nH]c2cc(Cc3ccccc3)ccc12; CSc1c[nH]c2cc(Cc3ccccc3)[c]cc12 + [H]; 112.8
phenyl: CSc1c[nH]c2cc(-c3ccccc3)ccc12; CSc1c[nH]c2cc(-c3ccccc3)[c]cc12 + [H]; 112.8
ethyl: CCc1ccc2c(SC)c[nH]c2c1; CCc1[c]cc2c(SC)c[nH]c2c1 + [H]; 112.8
aminomethyl: CSc1c[nH]c2cc(CN)ccc12; CSc1c[nH]c2cc(CN)[c]cc12 + [H]; 112.9
methyl: CSc1c[nH]c2cc(C)ccc12; CSc1c[nH]c2cc(C)[c]cc12 + [H]; 112.9
H: CSc1c[nH]c2ccccc12; CSc1c[nH]c2cc[c]cc12 + [H]; 113.0
hydroxymethyl: CSc1c[nH]c2cc(CO)ccc12; CSc1c[nH]c2cc(CO)[c]cc12 + [H]; 113.1
methoxy: COc1ccc2c(SC)c[nH]c2c1; COc1[c]cc2c(SC)c[nH]c2c1 + [H]; 113.2
mercapto: CSc1c[nH]c2cc(S)ccc12; CSc1c[nH]c2cc(S)[c]cc12 + [H]; 113.2
acetamido: CSc1c[nH]c2cc(NC(C)=O)ccc12; CSc1c[nH]c2cc(NC(C)=O)[c]cc12 + [H]; 113.2
amino: CSc1c[nH]c2cc(N)ccc12; CSc1c[nH]c2cc(N)[c]cc12 + [H]; 113.5
hydroxy: CSc1c[nH]c2cc(O)ccc12; CSc1c[nH]c2cc(O)[c]cc12 + [H]; 113.5
formyl: CSc1c[nH]c2cc(C=O)ccc12; CSc1c[nH]c2cc(C=O)[c]cc12 + [H]; 113.7
methoxycarbonyl: COC(=O)c1ccc2c(SC)c[nH]c2c1; COC(=O)c1[c]cc2c(SC)c[nH]c2c1 + [H]; 113.9
carboxy: CSc1c[nH]c2cc(C(=O)O)ccc12; CSc1c[nH]c2cc(C(=O)O)[c]cc12 + [H]; 114.1
ethynyl: C#Cc1ccc2c(SC)c[nH]c2c1; C#Cc1[c]cc2c(SC)c[nH]c2c1 + [H]; 114.3
bromo: CSc1c[nH]c2cc(Br)ccc12; CSc1c[nH]c2cc(Br)[c]cc12 + [H]; 114.3
trifluoromethyl: CSc1c[nH]c2cc(C(F)(F)F)ccc12; CSc1c[nH]c2cc(C(F)(F)F)[c]cc12 + [H]; 114.4
methylsulfonyl: CSc1c[nH]c2cc(S(C)(=O)=O)ccc12; CSc1c[nH]c2cc(S(C)(=O)=O)[c]cc12 + [H]; 114.6
chloro: CSc1c[nH]c2cc(Cl)ccc12; CSc1c[nH]c2cc(Cl)[c]cc12 + [H]; 114.7
cyano: CSc1c[nH]c2cc(C#N)ccc12; CSc1c[nH]c2cc(C#N)[c]cc12 + [H]; 114.8
acetoxy: CSc1c[nH]c2cc(OC(C)=O)ccc12; CSc1c[nH]c2cc(OC(C)=O)[c]cc12 + [H]; 114.9
fluoro: CSc1c[nH]c2cc(F)ccc12; CSc1c[nH]c2cc(F)[c]cc12 + [H]; 115.4
nitro: CSc1c[nH]c2cc([N+](=O)[O-])ccc12; CSc1c[nH]c2cc([N+](=O)[O-])[c]cc12 + [H]; 115.7

Exchange of bromine for chlorine with Cl:

substituent: molecule; product; reaction enthalpy (kcal/mol)
fluoro: C=CCCC(F)Br; C=CCCC(F)Cl + Br; 0.7
acetamido: C=CCCC(Br)NC(C)=O; C=CCCC(Cl)NC(C)=O + Br; 1.9
methyl: C=CCCC(C)Br; C=CCCC(C)Cl + Br; 1.9
H: C=CCCCBr; C=CCCCCl + Br; 2.3
4-aminophenyl: C=CCCC(Br)c1ccc(N)cc1; C=CCCC(Cl)c1ccc(N)cc1 + Br; 2.4
2-thienyl: C=CCCC(Br)c1cccs1; C=CCCC(Cl)c1cccs1 + Br; 2.7
dimethylamino: C=CCCC(Br)N(C)C; C=CCCC(Cl)N(C)C + Br; 3.3

Hydrolysis of the C(=O)-N bond with O:

H: CC(=O)Nc1cccc(C)c1; CC(=O)O + Cc1cccc(N)c1; 1.5
methyl: CCC(=O)Nc1cccc(C)c1; CCC(=O)O + Cc1cccc(N)c1; 1.5
ethyl: CCCC(=O)Nc1cccc(C)c1; CCCC(=O)O + Cc1cccc(N)c1; 1.9
isopropyl: Cc1cccc(NC(=O)CC(C)C)c1; CC(C)CC(=O)O + Cc1cccc(N)c1; 2.1
tert-butyl: Cc1cccc(NC(=O)CC(C)(C)C)c1; CC(C)(C)CC(=O)O + Cc1cccc(N)c1; 2.3
hydroxymethyl: Cc1cccc(NC(=O)CCO)c1; Cc1cccc(N)c1 + O=C(O)CCO; 2.4
cyclopropyl: Cc1cccc(NC(=O)CC2CC2)c1; Cc1cccc(N)c1 + O=C(O)CC1CC1; 2.9
hydroxy: Cc1cccc(NC(=O)CO)c1; Cc1cccc(N)c1 + O=C(O)CO; 3.0
vinyl: C=CCC(=O)Nc1cccc(C)c1; C=CCC(=O)O + Cc1cccc(N)c1; 3.2
benzyl: Cc1cccc(NC(=O)CCc2ccccc2)c1; Cc1cccc(N)c1 + O=C(O)CCc1ccccc1; 3.4
trifluoromethyl: Cc1cccc(NC(=O)CC(F)(F)F)c1; Cc1cccc(N)c1 + O=C(O)CC(F)(F)F; 3.6
aminomethyl: Cc1cccc(NC(=O)CCN)c1; Cc1cccc(N)c1 + NCCC(=O)O; 3.6
acetoxy: CC(=O)OCC(=O)Nc1cccc(C)c1; CC(=O)OCC(=O)O + Cc1cccc(N)c1; 3.7
amino: Cc1cccc(NC(=O)CN)c1; Cc1cccc(N)c1 + NCC(=O)O; 4.3
phenyl: Cc1cccc(NC(=O)Cc2ccccc2)c1; Cc1cccc(N)c1 + O=C(O)Cc1ccccc1; 4.4
formyl: Cc1cccc(NC(=O)CC=O)c1; Cc1cccc(N)c1 + O=CCC(=O)O; 4.9
mercapto: Cc1cccc(NC(=O)CS)c1; Cc1cccc(N)c1 + O=C(O)CS; 5.0
acetyl: CC(=O)CC(=O)Nc1cccc(C)c1; CC(=O)CC(=O)O + Cc1cccc(N)c1; 5.1
methylthio: CSCC(=O)Nc1cccc(C)c1; CSCC(=O)O + Cc1cccc(N)c1; 5.3
methoxycarbonyl: COC(=O)CC(=O)Nc1cccc(C)c1; COC(=O)CC(=O)O + Cc1cccc(N)c1; 5.3
carboxy: Cc1cccc(NC(=O)CC(=O)O)c1; Cc1cccc(N)c1 + O=C(O)CC(=O)O; 5.5
dimethylamino: Cc1cccc(NC(=O)CN(C)C)c1; CN(C)CC(=O)O + Cc1cccc(N)c1; 5.5
ethynyl: C#CCC(=O)Nc1cccc(C)c1; C#CCC(=O)O + Cc1cccc(N)c1; 5.7
cyano: Cc1cccc(NC(=O)CC#N)c1; Cc1cccc(N)c1 + N#CCC(=O)O; 5.8
nitro: Cc1cccc(NC(=O)C[N+](=O)[O-])c1; Cc1cccc(N)c1 + O=C(O)C[N+](=O)[O-]; 5.9
bromo: Cc1cccc(NC(=O)CBr)c1; Cc1cccc(N)c1 + O=C(O)CBr; 6.1
methoxy: COCC(=O)Nc1cccc(C)c1; COCC(=O)O + Cc1cccc(N)c1; 6.1
chloro: Cc1cccc(NC(=O)CCl)c1; Cc1cccc(N)c1 + O=C(O)CCl; 6.2
fluoro: Cc1cccc(NC(=O)CF)c1; Cc1cccc(N)c1 + O=C(O)CF; 6.5
methylsulfonyl: Cc1cccc(NC(=O)CS(C)(=O)=O)c1; CS(=O)(=O)CC(=O)O + Cc1cccc(N)c1; 6.6